Reaction energies (computed, gas phase, 298.15 K, machine-learned potential, ±0.5 kcal/mol)

| reaction | ΔH (kcal/mol) | ΔG (kcal/mol) |
| --- | --- | --- |
| O=C(CCF)OO + chlorine (ClCl) ⇌ O=C(OO)C(Cl)CF + hydrogen chloride (Cl) | -23.5 | -22.9 |
| O=C(CCF)OO + methane (C) ⇌ peracetic acid (CC(=O)OO) + CCF | 0.4 | -2.1 |
| O=C(CCF)OO + hydrogen ([H][H]) ⇌ O=C(O)CCF + water (O) | -78.6 | -81.4 |
| O=C(CCF)OO + dimethyl sulfide (CSC) ⇌ O=C(O)CCF + dimethyl sulfoxide (CS(C)=O) | -48.1 | -48.4 |
| O=C(CCF)OO + methane (C) ⇌ CCC(=O)OO + fluoromethane (CF) | 4.3 | 3.0 |
| O=C(CCF)OO + chlorine (ClCl) ⇌ O=C(CC(F)Cl)OO + hydrogen chloride (Cl) | -29.6 | -29.0 |